**Computed bond dissociation enthalpies (isolated molecules, 298.15 K, ±0.5 kcal/mol)**

**Sc1cc(-c2ccccc2)n[nH]1**

| bond | radicals formed | bond dissociation enthalpy (kcal/mol) |
| --- | --- | --- |
| C-S | [SH] (sulfanyl radical) + [c]1cc(-c2ccccc2)n[nH]1 | 94.4 |
| C-C | Sc1c[c]n[nH]1 + [c]1ccccc1 (phenyl radical) | 123.9 |
| S-H | [S]c1cc(-c2ccccc2)n[nH]1 + [H] (hydrogen atom) | 75.7 |
| C-H | Sc1[c]c(-c2ccccc2)n[nH]1 + [H] (hydrogen atom) | 120.5 |
| C-H | Sc1cc(-c2[c]cccc2)n[nH]1 + [H] (hydrogen atom) | 112.3 |
| C-H | Sc1cc(-c2c[c]ccc2)n[nH]1 + [H] (hydrogen atom) | 112.6 |
| C-H | Sc1cc(-c2cc[c]cc2)n[nH]1 + [H] (hydrogen atom) | 112.9 |
| N-H | SC1=CC(c2ccccc2)=N[N]1 + [H] (hydrogen atom) | 94.7 |

**Sc1cc(C2CC2)n[nH]1**

| bond | radicals formed | bond dissociation enthalpy (kcal/mol) |
| --- | --- | --- |
| C-S | [SH] (sulfanyl radical) + [c]1cc(C2CC2)n[nH]1 | 94.3 |
| C-C | Sc1c[c]n[nH]1 + [CH]1CC1 | 118.5 |
| S-H | [S]c1cc(C2CC2)n[nH]1 + [H] (hydrogen atom) | 75.2 |
| C-H | Sc1[c]c(C2CC2)n[nH]1 + [H] (hydrogen atom) | 121.0 |
| C-H | Sc1cc([C]2CC2)n[nH]1 + [H] (hydrogen atom) | 101.3 |
| C-H | Sc1cc(C2[CH]C2)n[nH]1 + [H] (hydrogen atom) | 110.4 |
| N-H | SC1=CC(C2CC2)=N[N]1 + [H] (hydrogen atom) | 96.3 |

**Sc1cc(Cc2ccccc2)n[nH]1**

| bond | radicals formed | bond dissociation enthalpy (kcal/mol) |
| --- | --- | --- |
| C-S | [SH] (sulfanyl radical) + [c]1cc(Cc2ccccc2)n[nH]1 | 94.1 |
| C-C | Sc1c[c]n[nH]1 + [CH2]c1ccccc1 (benzyl radical) | 96.6 |
| C-C | [CH2]c1cc(S)[nH]n1 + [c]1ccccc1 (phenyl radical) | 93.0 |
| S-H | [S]c1cc(Cc2ccccc2)n[nH]1 + [H] (hydrogen atom) | 75.9 |
| C-H | Sc1[c]c(Cc2ccccc2)n[nH]1 + [H] (hydrogen atom) | 121.1 |
| C-H | Sc1cc([CH]c2ccccc2)n[nH]1 + [H] (hydrogen atom) | 83.4 |
| C-H | Sc1cc(Cc2[c]cccc2)n[nH]1 + [H] (hydrogen atom) | 112.6 |
| C-H | Sc1cc(Cc2c[c]ccc2)n[nH]1 + [H] (hydrogen atom) | 112.4 |
| C-H | Sc1cc(Cc2cc[c]cc2)n[nH]1 + [H] (hydrogen atom) | 112.9 |
| N-H | SC1=CC(Cc2ccccc2)=N[N]1 + [H] (hydrogen atom) | 97.5 |

**Sc1ccn[nH]1**

| bond | radicals formed | bond dissociation enthalpy (kcal/mol) |
| --- | --- | --- |
| C-S | [SH] (sulfanyl radical) + [c]1ccn[nH]1 | 94.3 |
| S-H | [S]c1ccn[nH]1 + [H] (hydrogen atom) | 75.9 |
| C-H | Sc1[c]cn[nH]1 + [H] (hydrogen atom) | 121.1 |
| C-H | Sc1c[c]n[nH]1 + [H] (hydrogen atom) | 117.1 |
| N-H | SC1=CC=N[N]1 + [H] (hydrogen atom) | 98.8 |